## Enthalpies of homolysis of Cc1ccc(C=CC(C)(C)C)cc1 (computed, gas phase, 298.15 K, machine-learned potential, ±2 kJ/mol)

| bond | radicals formed | enthalpy of homolysis (kJ/mol) |
| --- | --- | --- |
| C-C | [CH3] (methyl radical) + CC(C)(C)C=Cc1cc[c]cc1 | 433 |
| C-C | Cc1cc[c]cc1 + [CH]=CC(C)(C)C | 486 |
| C-C | [CH]=Cc1ccc(C)cc1 + C[C](C)C (tert-butyl radical) | 410 |
| C-C | C[C](C)C=Cc1ccc(C)cc1 + [CH3] (methyl radical) | 287 |
| C-H | [CH2]c1ccc(C=CC(C)(C)C)cc1 + [H] (hydrogen atom) | 368 |
| C-H | Cc1[c]cc(C=CC(C)(C)C)cc1 + [H] (hydrogen atom) | 470 |
| C-H | Cc1c[c]c(C=CC(C)(C)C)cc1 + [H] (hydrogen atom) | 467 |
| C-H | Cc1ccc([C]=CC(C)(C)C)cc1 + [H] (hydrogen atom) | 429 |
| C-H | Cc1ccc(C=[C]C(C)(C)C)cc1 + [H] (hydrogen atom) | 451 |
| C-H | [CH2]C(C)(C)C=Cc1ccc(C)cc1 + [H] (hydrogen atom) | 427 |